Tautomeric equilibria (calculated, isolated molecules, 298.15 K, from a machine-learned potential, ±0.7 kcal/mol)

tautomer A	tautomer B	ΔH (A to B) (kcal/mol)	ΔG (A to B) (kcal/mol)
CCc1cnc(O)nc1	CCc1cnc(=O)[nH]c1	3.2	3.0
CC(=O)NC(C=O)Cc1ccc(Cl)cc1	C=C(O)NC(=CO)Cc1ccc(Cl)cc1	29.8	30.5
CC(=O)NC(C=O)Cc1ccc(Cl)cc1	CC(O)=NC(C=O)Cc1ccc(Cl)cc1	12.6	12.9
CC(=O)NC(C=O)Cc1ccc(Cl)cc1	CC(O)=NC(=CO)Cc1ccc(Cl)cc1	16.2	17.0
CC(=O)NC(C=O)Cc1ccc(Cl)cc1	CC(=O)NC(=CO)Cc1ccc(Cl)cc1	3.2	4.0
CN=C(CC=O)OC	CN=C(C=CO)OC	0.5	1.7
CN=C(CC=O)OC	CNC(=CC=O)OC	-6.0	-4.7